## Tautomeric equilibria (calculated, gas phase, 298.15 K, from a machine-learned potential, ±3 kJ/mol)

{"tautomer_a": "COC(C=NO)[Si](C)(CN)c1ncsc1O", "tautomer_b": "COC(CN=O)[Si](C)(CN)c1ncsc1O", "delta_h_a_to_b_kj_per_mol": 80, "delta_g_a_to_b_kj_per_mol": 73, "b_at_equilibrium": "<1"}
{"tautomer_a": "COC(CN)C(OC(=O)c1nnnn1C(N)=O)C(C)N", "tautomer_b": "COC(CN)C(OC(=O)c1nnnn1C(=N)O)C(C)N", "delta_h_a_to_b_kj_per_mol": 58, "delta_g_a_to_b_kj_per_mol": 65, "b_at_equilibrium": "<1"}
{"tautomer_a": "COC(F)(Oc1nnc(OC(N)=O)s1)P(C)C", "tautomer_b": "COC(F)(Oc1nnc(OC(=N)O)s1)P(C)C", "delta_h_a_to_b_kj_per_mol": 84, "delta_g_a_to_b_kj_per_mol": 87, "b_at_equilibrium": "<1"}